Tautomers (calculated, gas phase, 298.15 K, from a machine-learned potential, ±0.4 kcal/mol):

{"tautomer_a": "BrCONc1nnc[nH]1", "tautomer_b": "BrCON=c1nc[nH][nH]1", "delta_h_a_to_b_kcal_per_mol": 14.9, "delta_g_a_to_b_kcal_per_mol": 14.4}
{"tautomer_a": "BrCONc1nnc[nH]1", "tautomer_b": "BrCON=c1[nH]cn[nH]1", "delta_h_a_to_b_kcal_per_mol": 1.2, "delta_g_a_to_b_kcal_per_mol": 0.8}
{"tautomer_a": "BrCONc1nnc[nH]1", "tautomer_b": "BrCONc1nc[nH]n1", "delta_h_a_to_b_kcal_per_mol": -3.4, "delta_g_a_to_b_kcal_per_mol": -3.7}
{"tautomer_a": "BrCONc1nnc[nH]1", "tautomer_b": "BrCONc1ncn[nH]1", "delta_h_a_to_b_kcal_per_mol": -5.1, "delta_g_a_to_b_kcal_per_mol": -5.1}